# Conformers, calculated (gas phase, atoms numbered as in the SMILES, hydrogens last, ±0.004 eV)

## C[C@]12CS[C@H](C(=O)Nc3ncccc3S(C)(=O)=O)C[C@@H]1CNCN2

conformer	shape	energy above the lowest (eV)
1	S4-C5-C6-O7 119°; C5-C6-N8-C9 -176°; C6-N8-C9-N10 27°; C13-C14-S15-C16 -107°; C1 on C2 axial; N24 on C2 equatorial; C6 on C5 equatorial; C21 on C20 equatorial; C1 on C2 axial; C3 on C2 equatorial; C19 on C20 equatorial; hydrogen bond N8-H···O17 1.99 Å	0.000
2	S4-C5-C6-O7 -11°; C5-C6-N8-C9 -14°; C6-N8-C9-N10 -15°; C13-C14-S15-C16 107°; C1 on C2 axial; N24 on C2 equatorial; C6 on C5 equatorial; C21 on C20 equatorial; C1 on C2 axial; C3 on C2 equatorial; C19 on C20 equatorial; hydrogen bond N8-H···O18 2.02 Å	0.022
3	S4-C5-C6-O7 -130°; C5-C6-N8-C9 -173°; C6-N8-C9-N10 32°; C13-C14-S15-C16 -106°; C1 on C2 axial; N24 on C2 equatorial; C6 on C5 equatorial; C21 on C20 equatorial; C1 on C2 axial; C3 on C2 equatorial; C19 on C20 equatorial; hydrogen bond N8-H···O17 2.04 Å	0.054
4	S4-C5-C6-O7 -30°; C5-C6-N8-C9 -180°; C6-N8-C9-N10 129°; C13-C14-S15-C16 -85°; C1 on C2 axial; N24 on C2 equatorial; C6 on C5 equatorial; C21 on C20 equatorial; C1 on C2 axial; C3 on C2 equatorial; C19 on C20 equatorial	0.065
5	S4-C5-C6-O7 -37°; C5-C6-N8-C9 179°; C6-N8-C9-N10 38°; C13-C14-S15-C16 -104°; C1 on C2 axial; N24 on C2 equatorial; C6 on C5 equatorial; C21 on C20 equatorial; C1 on C2 axial; C3 on C2 equatorial; C19 on C20 equatorial; hydrogen bond N8-H···O17 2.00 Å	0.105

## C[C@]12CS[C@@H](C(=O)Nc3ncccc3S(C)(=O)=O)C[C@H]1CNCN2

conformer	shape	energy above the lowest (eV)
1	S4-C5-C6-O7 -116°; C5-C6-N8-C9 -179°; C6-N8-C9-N10 -33°; C13-C14-S15-C16 106°; hydrogen bond N8-H···O17 1.98 Å	0.000
2	S4-C5-C6-O7 -155°; C5-C6-N8-C9 178°; C6-N8-C9-N10 44°; C13-C14-S15-C16 -105°; hydrogen bond N8-H···O17 2.13 Å	0.017
3	S4-C5-C6-O7 93°; C5-C6-N8-C9 175°; C6-N8-C9-N10 -127°; C13-C14-S15-C16 84°	0.045
4	S4-C5-C6-O7 107°; C5-C6-N8-C9 178°; C6-N8-C9-N10 38°; C13-C14-S15-C16 -106°; hydrogen bond N8-H···O17 2.00 Å	0.104
5	S4-C5-C6-O7 8°; C5-C6-N8-C9 -174°; C6-N8-C9-N10 125°; C13-C14-S15-C16 -85°	0.131

## C[C@]12CS[C@@H](C(=O)Nc3ncccc3S(C)(=O)=O)C[C@@H]1CNCN2

conformer	shape	energy above the lowest (eV)
1	S4-C5-C6-O7 173°; C5-C6-N8-C9 173°; C6-N8-C9-N10 -39°; C13-C14-S15-C16 109°; C1 on C2 axial; N24 on C2 equatorial; C6 on C5 axial; C21 on C20 equatorial; C1 on C2 axial; C3 on C2 equatorial; C19 on C20 equatorial; hydrogen bond N8-H···O17 2.10 Å	0.000
2	S4-C5-C6-O7 -172°; C5-C6-N8-C9 175°; C6-N8-C9-N10 -24°; C13-C14-S15-C16 109°; C1 on C2 axial; N24 on C2 equatorial; C6 on C5 axial; C21 on C20 equatorial; C1 on C2 axial; C3 on C2 equatorial; C19 on C20 equatorial; hydrogen bond N8-H···O17 2.05 Å	0.008
3	S4-C5-C6-O7 -172°; C5-C6-N8-C9 174°; C6-N8-C9-N10 -28°; C13-C14-S15-C16 109°; C1 on C2 axial; N24 on C2 equatorial; C6 on C5 axial; C21 on C20 equatorial; C1 on C2 axial; C3 on C2 equatorial; C19 on C20 equatorial; hydrogen bond N8-H···O18 2.06 Å	0.036
4	S4-C5-C6-O7 102°; C5-C6-N8-C9 177°; C6-N8-C9-N10 39°; C13-C14-S15-C16 -107°; C1 on C2 axial; N24 on C2 equatorial; C6 on C5 axial; C21 on C20 equatorial; C1 on C2 axial; C3 on C2 equatorial; C19 on C20 equatorial; hydrogen bond N8-H···O17 1.99 Å	0.048
5	S4-C5-C6-O7 146°; C5-C6-N8-C9 179°; C6-N8-C9-N10 -125°; C13-C14-S15-C16 -61°; C1 on C2 axial; N24 on C2 equatorial; C6 on C5 axial; C21 on C20 equatorial; C1 on C2 axial; C3 on C2 equatorial; C19 on C20 equatorial	0.154

## CCOc1ccc(C(C)=O)nc1

conformer	shape	energy above the lowest (eV)
1	C1-C2-O3-C4 -180°; C2-O3-C4-C5 1°; C6-C7-C8-C9 -180°	0.000
2	C1-C2-O3-C4 -180°; C2-O3-C4-C5 180°; C6-C7-C8-C9 -180°	0.005
3	C1-C2-O3-C4 -79°; C2-O3-C4-C5 -2°; C6-C7-C8-C9 -179°	0.048
4	C1-C2-O3-C4 -80°; C2-O3-C4-C5 -180°; C6-C7-C8-C9 180°	0.054

## Cc1ccc([C@H]2CC[C@H](C3CC3)C2=O)cc1

conformer	shape	energy above the lowest (eV)
1	C4-C5-C6-C7 0°; C8-C9-C10-C11 158°	0.000
2	C4-C5-C6-C7 108°; C8-C9-C10-C11 -160°	0.005
3	C4-C5-C6-C7 113°; C8-C9-C10-C11 -86°	0.006
4	C4-C5-C6-C7 -73°; C8-C9-C10-C11 31°	0.009
5	C4-C5-C6-C7 -5°; C8-C9-C10-C11 163°	0.030

## Cc1ccc([C@H]2CC[C@@H](C3CC3)C2=O)cc1

conformer	shape	energy above the lowest (eV)
1	C4-C5-C6-C7 0°; C8-C9-C10-C11 155°	0.000
2	C4-C5-C6-C7 -180°; C8-C9-C10-C11 163°	0.006
3	C4-C5-C6-C7 5°; C8-C9-C10-C11 43°	0.007
4	C4-C5-C6-C7 -71°; C8-C9-C10-C11 -97°	0.014
5	C4-C5-C6-C7 177°; C8-C9-C10-C11 -155°	0.018